Proton affinities of CN=C(C)CC(=O)O, computed (gas phase, 298.15 K, machine-learned potential, ±0.02 eV)

ion formed	atom	proton affinity (eV)
C[NH+]=C(C)CC(=O)O	N	9.996